# Conformers of COB(O)c1nn[nH]c1NN (calculated, isolated molecules, atoms numbered as in the SMILES, hydrogens last, ±0.4 kJ/mol)

conformer: shape, relative energy (kJ/mol)
1: C1-O2-B3-O4 -180°; O2-B3-O4-H15 1°; O2-B3-C5-N6 5°; N8-C9-N10-N11 28°; C9-N10-N11-H18 -147°; hydrogen bond N10-H···O4 2.17 Å, 0.00
2: C1-O2-B3-O4 -1°; O2-B3-O4-H15 -179°; O2-B3-C5-N6 177°; N8-C9-N10-N11 -34°; C9-N10-N11-H18 87°, 2.45
3: C1-O2-B3-O4 -180°; O2-B3-O4-H15 0°; O2-B3-C5-N6 4°; N8-C9-N10-N11 32°; C9-N10-N11-H18 -85°; hydrogen bond N10-H···O4 2.15 Å, 11.21
4: C1-O2-B3-O4 1°; O2-B3-O4-H15 1°; O2-B3-C5-N6 4°; N8-C9-N10-N11 29°; C9-N10-N11-H18 -147°; hydrogen bond N10-H···O4 2.26 Å, 18.88
5: C1-O2-B3-O4 -177°; O2-B3-O4-H15 0°; O2-B3-C5-N6 19°; N8-C9-N10-N11 -148°; C9-N10-N11-H18 39°; hydrogen bond N11-H···O4 2.11 Å, 20.99